**Computed bond dissociation enthalpies (gas phase, 298.15 K, some bonds left out, from a machine-learned potential, ±0.5 kcal/mol)**

N#CC1CCCO1:

bond	radicals formed	bond dissociation enthalpy (kcal/mol)
C-C	[C]#N + [CH]1CCCO1	112.6
C-H	N#CC1[CH]CCO1 + hydrogen atom, [H]	99.2
C-H	N#CC1C[CH]CO1 + hydrogen atom, [H]	98.3
C-H	N#CC1CC[CH]O1 + hydrogen atom, [H]	95.1
C-H	N#C[C]1CCCO1 + hydrogen atom, [H]	84.8

COC(=O)c1cnno1:

bond	radicals formed	bond dissociation enthalpy (kcal/mol)
C-H	COC(=O)c1[c]nno1 + hydrogen atom, [H]	122.9
C-O	methoxy radical, C[O] + O=[C]c1cnno1	102.1
C-H	[CH2]OC(=O)c1cnno1 + hydrogen atom, [H]	100.0
C-O	methyl radical, [CH3] + [O]C(=O)c1cnno1	91.2

O=C(NC(F)C1CC1)c1ccccc1:

bond	radicals formed	bond dissociation enthalpy (kcal/mol)
C-H	O=C(NC(F)C1CC1)c1c[c]ccc1 + hydrogen atom, [H]	112.9
C-H	O=C(NC(F)C1CC1)c1cc[c]cc1 + hydrogen atom, [H]	112.9
C-H	O=C(NC(F)C1CC1)c1[c]cccc1 + hydrogen atom, [H]	110.8
C-F	O=C(N[CH]C1CC1)c1ccccc1 + fluorine atom, [F]	110.3
C-H	O=C(NC(F)C1[CH]C1)c1ccccc1 + hydrogen atom, [H]	109.9
C-H	O=C(NC(F)[C]1CC1)c1ccccc1 + hydrogen atom, [H]	108.3
N-H	O=C([N]C(F)C1CC1)c1ccccc1 + hydrogen atom, [H]	107.4
C-C	O=[C]NC(F)C1CC1 + phenyl radical, [c]1ccccc1	101.5
C-C	O=C(N[CH]F)c1ccccc1 + [CH]1CC1	100.6
C-H	O=C(N[C](F)C1CC1)c1ccccc1 + hydrogen atom, [H]	98.1
C-N	[NH]C(=O)c1ccccc1 + F[CH]C1CC1	98.0
C-N	O=[C]c1ccccc1 + [NH]C(F)C1CC1	96.2

CC#CC=C(O)CCN:

bond	radicals formed	bond dissociation enthalpy (kcal/mol)
C-C	[C]#CC + [CH]=C(O)CCN	142.9
C-O	CC#CC=[C]CCN + hydroxyl radical, [OH]	115.0
C-C	methyl radical, [CH3] + [C]#CC=C(O)CCN	112.5
C-C	CC#CC=[C]O + [CH2]CN	108.6
C-H	CC#C[C]=C(O)CCN + hydrogen atom, [H]	104.9
N-H	CC#CC=C(O)CC[NH] + hydrogen atom, [H]	100.8
C-H	CC#CC=C(O)C[CH]N + hydrogen atom, [H]	94.0
C-N	[CH2]CC(O)=CC#CC + amino radical, [NH2]	87.2
C-H	[CH2]C#CC=C(O)CCN + hydrogen atom, [H]	86.1
C-H	CC#CC=C(O)[CH]CN + hydrogen atom, [H]	83.5
O-H	CC#CC=C([O])CCN + hydrogen atom, [H]	80.7
C-C	[CH2]C(O)=CC#CC + [CH2]N	67.8

O=C1NC(Br)C1[N+](=O)[O-]:

bond	radicals formed	bond dissociation enthalpy (kcal/mol)
N-H	O=C1[N]C(Br)C1[N+](=O)[O-] + hydrogen atom, [H]	112.4
C-H	O=C1NC(Br)[C]1[N+](=O)[O-] + hydrogen atom, [H]	102.3
C-H	O=C1N[C](Br)C1[N+](=O)[O-] + hydrogen atom, [H]	98.7
C-Br	O=C1N[CH]C1[N+](=O)[O-] + bromine atom, [Br]	68.1
C-N	O=C1[CH]C(Br)N1 + O=[N+][O-]	54.7

CSc1cnc(OC(C)=O)cn1:

bond	radicals formed	bond dissociation enthalpy (kcal/mol)
C-H	CSc1cnc(OC(C)=O)[c]n1 + hydrogen atom, [H]	108.7
C-H	CSc1[c]nc(OC(C)=O)cn1 + hydrogen atom, [H]	108.0
C-H	[CH2]C(=O)Oc1cnc(SC)cn1 + hydrogen atom, [H]	98.7
C-O	CSc1cn[c]cn1 + CC([O])=O	98.4
C-H	[CH2]Sc1cnc(OC(C)=O)cn1 + hydrogen atom, [H]	95.0
C-C	CSc1cnc(O[C]=O)cn1 + methyl radical, [CH3]	93.4
C-S	C[S] + CC(=O)Oc1cn[c]cn1	85.2
C-O	CSc1cnc([O])cn1 + acetyl radical, C[C]=O	73.5
C-S	methyl radical, [CH3] + CC(=O)Oc1cnc([S])cn1	72.8